## Enthalpies of isomers, calculated (isolated molecules, 298.15 K)

### C15H23N7O (±0.014 eV)

isomer	ΔH relative to the lowest isomer listed (eV)
C[C@@]1(NN)CCN[C@@H](NO)[C@H](/C=N/c2cccc3cn[nH]c23)C1	0.000
C[C@@]1(NN)CCN[C@@H](NO)[C@H](/C=N\c2cccc3cn[nH]c23)C1	0.046
C[C@@]1(NN)CCN[C@@H](NO)[C@@H](/C=N/c2cccc3cn[nH]c23)C1	0.075
C[C@@]1(NN)CCN[C@@H](NO)[C@@H](/C=N\c2cccc3cn[nH]c23)C1	0.202

### C10H7ClS (±0.02 eV)

isomer	ΔH relative to the lowest isomer listed (eV)
Sc1ccc2cccc(Cl)c2c1	0.000
Sc1cccc2ccc(Cl)cc12	0.028
Clc1cccc(-c2cccs2)c1	0.364
Clc1ccc(-c2ccccc2)s1	0.537

### C11H16S2 (±0.02 eV)

isomer	ΔH relative to the lowest isomer listed (eV)
CC(C)CSSCc1ccccc1	0.000
CS[C@H]1CC[C@H](c2cccs2)CC1	0.292

### C5H10O4S (±0.009 eV)

isomer	ΔH relative to the lowest isomer listed (eV)
CS(=O)(=O)[C@@H]1CO[C@H](O)C1	0.000
CS(=O)(=O)[C@@H]1CO[C@@H](O)C1	0.015

### C14H28NO3PS (±0.04 eV)

isomer	ΔH relative to the lowest isomer listed (eV)
CCCC(=O)[C@@]1(C)CCC[C@H](P(C)C)[C@H](S(N)(=O)=O)C1	0.000
CP(C)[C@@H]1CCCC[C@@H](NS(=O)(=O)[C@H]2CCCOC2)C1	0.514

### C11H14F2O2 (±0.03 eV)

isomer	ΔH relative to the lowest isomer listed (eV)
Cc1ccc(COCOCC(F)F)cc1	0.000
FC(F)COCOCCc1ccccc1	0.030